**Proton affinities, computed (gas phase, 298.15 K, machine-learned potential, ±0.5 kcal/mol)**

**CCc1cccnc1S**

| ion formed | atom | proton affinity (kcal/mol) |
| --- | --- | --- |
| CCc1ccc[nH+]c1S | N | 222.9 |
| CCc1cccnc1[SH2+] | S | 189.5 |

**O=CCNCC=O**

| ion formed | atom | proton affinity (kcal/mol) |
| --- | --- | --- |
| O=CC[NH2+]CC=O | N | 218.1 |
| O=CCNCC=[OH+] | O | 207.5 |

**CN(C)C1CCCCO1**

| ion formed | atom | proton affinity (kcal/mol) |
| --- | --- | --- |
| C[NH+](C)C1CCCCO1 | N | 231.0 |

**C[Si](C)(C)NC(=O)O**

| ion formed | atom | proton affinity (kcal/mol) |
| --- | --- | --- |
| C[Si](C)(C)NC(O)=[OH+] | O | 205.1 |

**C=CN(C)CNC(C)=O**

| ion formed | atom | proton affinity (kcal/mol) |
| --- | --- | --- |
| C=C[NH+](C)CNC(C)=O | N | 224.9 |
| C=CN(C)CNC(C)=[OH+] | O | 218.8 |

**CS(=O)(=O)C(N)C(=O)O**

| ion formed | atom | proton affinity (kcal/mol) |
| --- | --- | --- |
| CS(=O)(=O)C([NH3+])C(=O)O | N | 206.6 |
| CS(=O)(=O)C(N)C(O)=[OH+] | O | 197.6 |
| CS(=O)(=[OH+])C(N)C(=O)O | O | 196.4 |

**[C-]#[N+]CB(O)O**

| ion formed | atom | proton affinity (kcal/mol) |
| --- | --- | --- |
| [C-]#[N+]CB(O)[OH2+] | O | 170.8 |

**N#CC1COO1**

| ion formed | atom | proton affinity (kcal/mol) |
| --- | --- | --- |
| [NH+]#CC1COO1 | N | 178.0 |
| N#CC1C[OH+]O1 | O | 162.1 |
| N#CC1CO[OH+]1 | O | 161.1 |

**Cc1csc(C(N)=O)n1**

| ion formed | atom | proton affinity (kcal/mol) |
| --- | --- | --- |
| Cc1csc(C(N)=O)[nH+]1 | N | 216.2 |
| Cc1csc(C(N)=[OH+])n1 | O | 210.6 |

**C#CCCOOC(C)=O**

| ion formed | atom | proton affinity (kcal/mol) |
| --- | --- | --- |
| C#CCCOOC(C)=[OH+] | O | 202.5 |
| C#CCC[OH+]OC(C)=O | O | 189.0 |
| C#CCCO[OH+]C(C)=O | O | 180.7 |